# Electron affinities of radicals (calculated, gas phase, 298.15 K, machine-learned potential, ±0.5 kcal/mol)

| radical | anion | electron affinity (kcal/mol) |
| --- | --- | --- |
| [NH]N1CCN(N)CC1 | [NH-]N1CCN(N)CC1 | 6.6 |
| CC=Cc1cccc(C[O])c1 | CC=Cc1cccc(C[O-])c1 | 50.2 |
| [CH2]C(=O)OC#CCC=C | C=CCC#COC([CH2-])=O | 54.4 |